Bonds broken and formed (calculated, gas phase, 298.15 K, bond dissociation enthalpies in kcal/mol, from a machine-learned potential, ±0.5 kcal/mol):

CC(=O)CC=CC(N)=O + OO (hydrogen peroxide) -> CC(=O)CC(O)=CC(N)=O + O (water): ΔH -79.8 kcal/mol
  broken: C-H in CC(=O)CC=CC(N)=O 107.8, O-O in OO (hydrogen peroxide) 50.1
  formed: C-O in CC(=O)CC(O)=CC(N)=O 119.1, H-O in O (water) 118.6

NC(=O)C1CCCC1c1ccccc1 + N (ammonia) -> NN (hydrazine) + O=CC1CCCC1c1ccccc1: ΔH 52.5 kcal/mol
  broken: N-C in NC(=O)C1CCCC1c1ccccc1 100.0, N-H in N (ammonia) 107.2
  formed: N-N in NN (hydrazine) 65.4, C-H in O=CC1CCCC1c1ccccc1 89.3

CC(=O)NC(C)CCN(C)C + N (ammonia) -> CN(C)CCN + CCNC(C)=O: ΔH 13.4 kcal/mol
  broken: C-C in CC(=O)NC(C)CCN(C)C 85.3, N-H in N (ammonia) 107.2
  formed: C-N in CN(C)CCN 86.1, C-H in CCNC(C)=O 93.0